**Computed geometry and vibrations (isolated molecules, Å, at the energy minimum)**

CS[C@@H]1CCC[C@@H](NC(C)=O)C1, C9H17NOS

Frequencies (harmonic, cm-1): 38, 48, 55, 65, 100, 143, 172, 190, 199, 252, 294, 307, 347, 379, 416, 437, 456, 494, 608, 627, 671, 739, 773, 841, 862, 892, 904, 914, 951, 974, 983, 1001, 1030, 1047, 1059, 1068, 1076, 1116, 1149, 1184, 1217, 1243, 1271, 1287, 1297, 1333, 1347, 1361, 1365, 1382, 1386, 1393, 1401, 1411, 1476, 1479, 1484, 1488, 1493, 1494, 1499, 1508, 1544, 1741, 3015, 3017, 3028, 3037, 3042, 3044, 3055, 3071, 3080, 3085, 3088, 3115, 3132, 3135, 3146, 3152, 3657
Zero-point energy: 159.6 kcal/mol
Entropy at 298.15 K (vibrations below 60 cm^-1 counted as 60): 492.1 J/(mol K)
Rotational constants (GHz): 1.014, 0.569, 0.422

29
CS[C@@H]1CCC[C@@H](NC(C)=O)C1 C9H17NOS
H 1.29 2.47 1.96
H 0.24 3.56 2.88
N 0.64 -1.44 -0.25
H -0.53 0.02 1.66
C -0.95 0.23 -2.24
H 3.08 -2.10 -0.55
H -1.23 -1.98 0.42
C -0.79 -1.14 -0.12
H -1.46 0.31 -3.19
O 0.88 -2.12 1.89
H -2.26 1.63 -1.26
S -0.82 2.90 0.88
H 3.41 -1.43 1.06
H -2.09 0.24 0.88
H -0.82 2.37 -1.92
H -1.20 -1.92 -2.09
H 0.56 1.29 -0.18
C -1.41 -1.02 -1.50
H -2.49 -0.97 -1.37
C 2.83 -2.16 0.51
H -0.07 1.82 2.91
C 1.37 -1.92 0.79
C -1.02 0.13 0.70
H 0.12 0.16 -2.48
H 1.09 -1.30 -1.13
C -1.19 1.49 -1.40
H 3.09 -3.15 0.89
C -0.52 1.37 -0.04
C 0.27 2.65 2.29

FC(F)(F)C1=C[C@@H]1C1CC1, C7H7F3

Frequencies (harmonic, cm-1): 33, 71, 91, 156, 201, 240, 361, 440, 455, 476, 554, 593, 658, 752, 765, 783, 812, 844, 893, 943, 1000, 1022, 1052, 1059, 1080, 1111, 1136, 1182, 1203, 1204, 1208, 1247, 1308, 1397, 1410, 1476, 1520, 1830, 3094, 3145, 3150, 3158, 3232, 3244, 3295
Zero-point energy: 78.5 kcal/mol
Entropy at 298.15 K (vibrations below 60 cm^-1 counted as 60): 402.4 J/(mol K)
Rotational constants (GHz): 2.346, 0.928, 0.825

17
FC(F)(F)C1=C[C@@H]1C1CC1 C7H7F3
C -0.48 -1.81 1.35
F 0.72 -2.17 0.87
C 1.67 1.04 -0.39
H -0.03 2.23 -1.13
C -0.81 0.83 0.34
C -1.95 -0.09 -0.04
H 0.75 -0.75 -1.32
H -1.00 1.54 1.14
H 2.38 1.81 -0.66
C 0.96 0.30 -1.49
F -0.33 -1.58 2.66
C -1.00 -0.62 0.66
F -1.29 -2.86 1.22
C 0.21 1.29 -0.65
H 1.19 0.56 -2.51
H 1.91 0.48 0.50
H -2.89 -0.19 -0.55

CC[C@@H](N)[C@@](C)(C[Si](C)(C)C)c1nnccc1Cl, C13H24ClN3Si

Frequencies (harmonic, cm-1): 27, 39, 57, 62, 71, 93, 122, 147, 155, 162, 170, 172, 183, 203, 208, 217, 220, 230, 245, 269, 280, 293, 301, 311, 340, 349, 382, 427, 446, 470, 500, 544, 590, 606, 644, 679, 680, 695, 699, 712, 731, 780, 785, 790, 795, 814, 849, 860, 862, 868, 875, 884, 929, 980, 986, 1018, 1036, 1055, 1075, 1086, 1094, 1120, 1139, 1161, 1171, 1181, 1232, 1248, 1261, 1285, 1286, 1292, 1294, 1326, 1340, 1368, 1391, 1407, 1411, 1426, 1441, 1446, 1459, 1462, 1464, 1470, 1473, 1480, 1493, 1504, 1506, 1515, 1519, 1571, 1597, 1657, 3006, 3022, 3024, 3025, 3032, 3037, 3045, 3047, 3080, 3099, 3101, 3103, 3106, 3107, 3108, 3111, 3115, 3126, 3132, 3140, 3199, 3219, 3502, 3595
Zero-point energy: 222.5 kcal/mol
Entropy at 298.15 K (vibrations below 60 cm^-1 counted as 60): 640.2 J/(mol K)
Rotational constants (GHz): 0.409, 0.287, 0.235

42
CC[C@@H](N)[C@@](C)(C[Si](C)(C)C)c1nnccc1Cl C13H24ClN3Si
C -0.85 -2.46 -0.91
C -1.46 -1.08 -1.10
H -2.12 1.46 0.17
H -1.50 -0.87 -2.17
H 2.43 0.78 -4.03
H -1.37 -0.36 1.49
H -3.33 -0.26 -0.85
H 2.05 -0.52 3.16
C -0.38 -0.21 1.05
H -1.04 -2.79 0.12
C -0.85 2.21 2.88
H 2.66 1.58 1.11
H -2.51 -3.53 -1.80
H -1.30 2.85 2.11
H 4.27 -0.03 -2.51
H 0.53 -0.52 4.06
C 3.24 0.02 -2.18
H 0.23 -2.41 -1.02
H -0.68 2.25 -0.44
C 0.95 0.50 -2.51
H -2.90 -1.28 0.34
C -1.35 1.40 -0.59
N -2.85 -1.12 -0.66
C -0.60 0.07 -0.45
Si 0.46 1.08 2.16
H 0.17 -1.14 1.18
C 2.23 0.47 -3.02
H -1.02 -4.47 -1.70
C 0.74 0.10 -1.17
H 1.41 2.62 0.42
C 1.76 2.15 1.35
C 1.25 0.12 3.55
H -0.42 2.86 3.63
C -1.42 -3.48 -1.89
H 2.03 2.96 2.04
N 1.79 -0.34 -0.46
H -1.18 -3.21 -2.91
H 1.69 0.79 4.29
H -1.65 1.64 3.35
H -1.82 1.52 -1.56
Cl -0.30 1.03 -3.58
N 3.02 -0.38 -0.94

CC(C)c1ccc2cccc(S(C)(=O)=O)c2c1, C14H16O2S

Frequencies (harmonic, cm-1): 36, 58, 68, 105, 112, 176, 193, 198, 215, 232, 246, 262, 281, 296, 315, 354, 375, 418, 435, 450, 488, 539, 544, 551, 561, 572, 680, 686, 695, 766, 777, 807, 844, 853, 857, 920, 933, 935, 954, 974, 974, 977, 985, 1000, 1013, 1063, 1086, 1139, 1158, 1168, 1185, 1186, 1210, 1235, 1261, 1294, 1335, 1351, 1352, 1370, 1377, 1403, 1403, 1411, 1424, 1458, 1465, 1476, 1484, 1493, 1498, 1510, 1516, 1547, 1614, 1640, 1674, 3032, 3035, 3042, 3059, 3106, 3111, 3116, 3121, 3165, 3173, 3176, 3179, 3191, 3203, 3205, 3216
Zero-point energy: 169.6 kcal/mol
Entropy at 298.15 K (vibrations below 60 cm^-1 counted as 60): 526.2 J/(mol K)
Rotational constants (GHz): 0.652, 0.317, 0.235

33
CC(C)c1ccc2cccc(S(C)(=O)=O)c2c1 C14H16O2S
S 2.29 -0.37 -2.31
H 4.25 0.96 -0.91
C 2.27 1.74 1.72
C 3.36 1.02 -0.30
H -3.37 -1.27 1.84
H 1.23 -2.25 -1.33
O 1.14 -0.04 -3.10
C -3.76 0.55 -0.22
H -0.06 1.72 3.04
C -1.29 0.68 1.65
H -2.41 -2.44 0.92
H -3.97 1.01 0.74
H -0.33 -0.47 -1.39
H 4.32 2.13 1.29
H 3.02 -2.35 -1.25
H -4.08 -2.10 0.45
C 1.05 1.17 1.28
C -0.12 1.23 2.08
C -0.26 -0.02 -0.41
C 2.19 0.46 -0.75
H -2.17 0.74 2.28
H 2.17 -2.63 -2.80
O 3.60 -0.16 -2.84
H -4.69 0.12 -0.60
C -3.16 -1.66 0.83
C 0.99 0.52 0.01
C 2.16 -2.08 -1.86
H -2.51 -0.96 -1.08
H -3.44 1.33 -0.91
C -1.38 0.05 0.38
H 2.28 2.24 2.68
C 3.40 1.68 0.95
C -2.69 -0.53 -0.09

Cc1nncn1C(=O)N[C@@H]1CC[C@@H](CO)[C@@H]1Oc1cccs1, C14H18N4O3S

Frequencies (harmonic, cm-1): 15, 21, 25, 48, 54, 65, 70, 112, 141, 146, 162, 188, 194, 210, 250, 258, 267, 279, 290, 331, 344, 364, 394, 443, 489, 502, 506, 531, 549, 565, 611, 619, 641, 680, 687, 688, 711, 747, 773, 798, 831, 838, 858, 876, 883, 887, 910, 928, 931, 955, 982, 1003, 1011, 1042, 1044, 1065, 1070, 1075, 1091, 1105, 1121, 1137, 1160, 1181, 1200, 1212, 1226, 1228, 1256, 1257, 1272, 1285, 1292, 1317, 1326, 1329, 1348, 1360, 1368, 1388, 1397, 1403, 1413, 1424, 1454, 1496, 1499, 1503, 1506, 1512, 1526, 1539, 1567, 1575, 1589, 1782, 2995, 3035, 3043, 3046, 3065, 3078, 3085, 3090, 3102, 3118, 3130, 3157, 3218, 3235, 3261, 3294, 3659, 3855
Zero-point energy: 201.7 kcal/mol
Entropy at 298.15 K (vibrations below 60 cm^-1 counted as 60): 627.8 J/(mol K)
Rotational constants (GHz): 0.357, 0.171, 0.127

40
Cc1nncn1C(=O)N[C@@H]1CC[C@@H](CO)[C@@H]1Oc1cccs1 C14H18N4O3S
O -3.94 0.31 -0.48
H 0.02 -3.00 1.42
C -0.31 -0.88 1.00
C 1.51 -0.23 2.46
H -0.91 -0.78 1.91
S 0.86 0.99 -3.39
H -2.19 2.75 -4.14
H 3.21 0.53 -0.41
N 0.95 -0.23 1.24
H -4.77 0.54 -0.07
O 1.02 -0.70 3.45
C 3.58 1.10 1.63
C -1.63 -2.61 0.00
H -2.25 -1.26 -1.62
H 4.08 2.04 -0.16
C -1.06 -0.23 -0.16
H 3.17 -0.07 4.59
H -3.36 -0.81 1.17
C -1.40 2.15 -3.72
H -1.61 -3.38 -0.77
C 3.53 0.40 3.69
H 2.33 1.98 0.11
C 3.27 1.42 0.22
H 0.53 -2.46 -0.18
C -1.54 1.39 -2.52
N 2.79 0.40 2.53
C -0.17 2.03 -4.30
C -2.14 -1.25 -0.54
C -0.39 0.72 -2.23
H -2.44 1.33 -1.93
C -0.23 -2.35 0.58
H -1.45 0.76 0.07
C -3.47 -0.91 0.08
N 4.65 1.03 3.53
O -0.07 -0.10 -1.20
H 1.46 0.08 0.43
H 0.19 2.49 -5.20
H -2.30 -2.97 0.79
N 4.68 1.48 2.22
H -4.18 -1.72 -0.11

Cc1nncn1C(=O)N[C@@H]1CC[C@H](CO)[C@@H]1Oc1cccs1, C14H18N4O3S

Frequencies (harmonic, cm-1): 22, 36, 46, 60, 65, 71, 83, 105, 135, 152, 168, 171, 196, 213, 240, 255, 275, 280, 322, 337, 382, 395, 417, 479, 494, 504, 557, 567, 571, 609, 625, 650, 652, 668, 679, 692, 707, 728, 752, 774, 822, 828, 832, 852, 861, 884, 903, 911, 943, 955, 968, 1008, 1010, 1013, 1038, 1044, 1050, 1072, 1085, 1106, 1119, 1136, 1149, 1190, 1204, 1217, 1229, 1244, 1244, 1260, 1279, 1290, 1309, 1314, 1336, 1338, 1350, 1375, 1384, 1389, 1391, 1406, 1411, 1428, 1446, 1483, 1486, 1494, 1496, 1511, 1517, 1539, 1549, 1584, 1586, 1789, 3006, 3038, 3049, 3062, 3074, 3077, 3088, 3093, 3117, 3133, 3136, 3163, 3215, 3231, 3258, 3267, 3605, 3816
Zero-point energy: 201.9 kcal/mol
Entropy at 298.15 K (vibrations below 60 cm^-1 counted as 60): 618.4 J/(mol K)
Rotational constants (GHz): 0.514, 0.200, 0.178

40
Cc1nncn1C(=O)N[C@@H]1CC[C@H](CO)[C@@H]1Oc1cccs1 C14H18N4O3S
C -1.63 0.43 -0.13
N 0.07 -0.95 1.11
C 3.31 0.57 1.69
H 4.17 2.43 2.09
O -1.03 0.03 -1.38
H 3.43 1.84 -1.57
C -3.72 0.87 -1.57
N 4.16 -1.30 0.94
C 2.51 -0.07 -2.14
H -3.33 1.88 -1.73
C 3.18 1.97 2.16
H -1.68 -2.36 -0.22
C -1.33 -0.61 0.96
H -4.30 -1.25 0.71
N 2.27 -0.32 1.54
H 0.47 -1.47 0.35
H -4.80 0.95 -1.48
H 3.37 -0.61 -2.50
H -3.78 -1.65 -0.92
C 2.57 1.21 -1.66
H 2.47 2.52 1.55
H 0.92 -1.61 -2.40
C 1.19 -0.62 -2.07
H -1.29 1.43 0.12
C -2.19 -1.80 0.56
H 2.83 2.01 3.18
C -3.15 0.32 -0.27
N 4.43 0.01 1.33
C 0.89 -0.05 1.73
H -3.55 0.93 0.54
C 2.88 -1.47 1.07
C -3.48 -1.17 -0.00
S 1.03 1.78 -1.14
H -2.37 -2.47 1.40
H 2.35 -2.38 0.88
C 0.30 0.26 -1.54
O 0.52 0.89 2.38
O -3.48 0.05 -2.70
H -2.53 -0.05 -2.77
H -1.67 -0.19 1.91